Bond dissociation enthalpies, computed (gas phase, 298.15 K, some bonds left out, ±0.03 eV)

**COC1(NN)CCCC(NN)O1**

| bond | radicals formed | bond dissociation enthalpy (eV) |
| --- | --- | --- |
| N-N | COC1([NH])CCCC(NN)O1 + amino radical, [NH2] | 2.843 |
| N-N | COC1(NN)CCCC([NH])O1 + amino radical, [NH2] | 2.857 |
| C-N | CO[C]1CCCC(NN)O1 + [NH]N | 2.985 |
| N-H | COC1([N]N)CCCC(NN)O1 + hydrogen atom, [H] | 3.350 |
| N-H | COC1(NN)CCCC([N]N)O1 + hydrogen atom, [H] | 3.506 |
| N-H | COC1(N[NH])CCCC(NN)O1 + hydrogen atom, [H] | 3.529 |
| N-H | COC1(NN)CCCC(N[NH])O1 + hydrogen atom, [H] | 3.569 |
| C-O | methoxy radical, C[O] + NN[C]1CCCC(NN)O1 | 3.951 |
| C-H | COC1(NN)CCC[C](NN)O1 + hydrogen atom, [H] | 4.135 |
| C-H | COC1(NN)C[CH]CC(NN)O1 + hydrogen atom, [H] | 4.200 |
| C-H | [CH2]OC1(NN)CCCC(NN)O1 + hydrogen atom, [H] | 4.208 |
| C-H | COC1(NN)CC[CH]C(NN)O1 + hydrogen atom, [H] | 4.339 |
| C-H | COC1(NN)[CH]CCC(NN)O1 + hydrogen atom, [H] | 4.362 |

**CC1c2c(csc2O)OC1N(O)C(=O)O**

| bond | radicals formed | bond dissociation enthalpy (eV) |
| --- | --- | --- |
| N-O | CC1c2c(csc2O)OC1[N]C(=O)O + hydroxyl radical, [OH] | 2.952 |
| O-H | CC1c2c(csc2[O])OC1N(O)C(=O)O + hydrogen atom, [H] | 2.957 |
| C-N | CC1[CH]Oc2csc(O)c21 + O=C(O)[N]O | 3.102 |
| O-H | CC1c2c(csc2O)OC1N([O])C(=O)O + hydrogen atom, [H] | 3.355 |
| C-C | methyl radical, [CH3] + O=C(O)N(O)C1[CH]c2c(csc2O)O1 | 3.357 |
| C-N | CC1c2c(csc2O)OC1[N]O + O=[C]O | 3.424 |
| C-H | C[C]1c2c(csc2O)OC1N(O)C(=O)O + hydrogen atom, [H] | 3.692 |
| C-H | CC1[C](N(O)C(=O)O)Oc2csc(O)c21 + hydrogen atom, [H] | 4.163 |
| C-H | [CH2]C1c2c(csc2O)OC1N(O)C(=O)O + hydrogen atom, [H] | 4.444 |
| C-O | CC1c2c(csc2O)OC1N(O)[C]=O + hydroxyl radical, [OH] | 4.661 |
| C-O | CC1c2[c]scc2OC1N(O)C(=O)O + hydroxyl radical, [OH] | 4.800 |
| C-H | CC1c2c([c]sc2O)OC1N(O)C(=O)O + hydrogen atom, [H] | 5.118 |

**CC(C)C1CC2CCCCOC2(Cc2nc[nH]n2)C1**

| bond | radicals formed | bond dissociation enthalpy (eV) |
| --- | --- | --- |
| C-C | CC(C)C1C[C]2OCCCCC2C1 + [CH2]c1nc[nH]n1 | 3.239 |
| C-C | isopropyl radical, C[CH]C + [CH]1CC2CCCCOC2(Cc2nc[nH]n2)C1 | 3.677 |
| C-C | methyl radical, [CH3] + C[CH]C1CC2CCCCOC2(Cc2nc[nH]n2)C1 | 3.855 |
| C-H | CC(C)[C]1CC2CCCCOC2(Cc2nc[nH]n2)C1 + hydrogen atom, [H] | 4.113 |
| C-H | CC(C)C1CC2CCCCOC2([CH]c2nc[nH]n2)C1 + hydrogen atom, [H] | 4.122 |
| C-H | CC(C)C1C[C]2CCCCOC2(Cc2nc[nH]n2)C1 + hydrogen atom, [H] | 4.127 |
| C-H | CC(C)C1CC2CCC[CH]OC2(Cc2nc[nH]n2)C1 + hydrogen atom, [H] | 4.148 |
| C-H | CC(C)C1[CH]C2CCCCOC2(Cc2nc[nH]n2)C1 + hydrogen atom, [H] | 4.164 |
| C-H | C[C](C)C1CC2CCCCOC2(Cc2nc[nH]n2)C1 + hydrogen atom, [H] | 4.242 |
| C-H | CC(C)C1CC2[CH]CCCOC2(Cc2nc[nH]n2)C1 + hydrogen atom, [H] | 4.248 |
| C-H | CC(C)C1CC2C[CH]CCOC2(Cc2nc[nH]n2)C1 + hydrogen atom, [H] | 4.263 |
| C-H | CC(C)C1[CH]C2(Cc3nc[nH]n3)OCCCCC2C1 + hydrogen atom, [H] | 4.320 |
| C-H | CC(C)C1CC2CC[CH]COC2(Cc2nc[nH]n2)C1 + hydrogen atom, [H] | 4.329 |
| C-H | [CH2]C(C)C1CC2CCCCOC2(Cc2nc[nH]n2)C1 + hydrogen atom, [H] | 4.418 |
| N-H | CC(C)C1CC2CCCCOC2(CC2=N[N]C=N2)C1 + hydrogen atom, [H] | 4.556 |
| C-C | [CH2]C12CC(C(C)C)CC1CCCCO2 + [c]1nc[nH]n1 | 4.870 |
| C-H | CC(C)C1CC2CCCCOC2(Cc2n[c][nH]n2)C1 + hydrogen atom, [H] | 5.114 |